**Geometry, calculated (gas phase, Å, at the energy minimum)**

25
C7H10BN3O4
C -1.2589 -0.9677 2.8958
H 0.0873 0.3243 3.9816
C -0.2003 -1.1640 0.6074
H -1.1154 -0.8434 5.5609
H 0.3315 2.6600 -3.4384
N -0.8597 1.3947 -0.0132
H 2.3624 -0.1959 -5.8376
B 0.2610 1.1979 -2.2359
H -1.4600 -2.0375 2.8333
O -0.0119 2.4663 -2.5502
O -0.3926 -1.3243 5.1540
O 1.2420 1.7965 -4.7903
C -0.9062 -0.4201 1.5470
H 0.7820 -1.2281 3.5274
H -2.1652 -0.4839 3.2674
H 0.0709 -2.1938 0.8156
C 1.3740 0.6887 -4.3085
H 2.0627 -1.2251 -4.4619
N 1.9789 -0.3423 -4.9253
O 0.9360 0.3186 -3.0865
N 0.1684 -0.6796 -0.5763
C -0.1724 0.5930 -0.8423
H -1.7767 1.5308 1.8233
C -0.1236 -0.7454 3.8914
C -1.2145 0.8802 1.1613
SMILES: NC(=O)OB(O)c1ncc(CCO)cn1